Distorted molecules: calculated positions (bohr) and forces (hartree/bohr, ±0.00018); atoms in the order of the SMILES, hydrogens last

**C[S@](=O)[C@@H](O)C(=O)CO**

Energy above the relaxed shape: 0.0056 hartree

atom x y z Fx Fy Fz
C1 -2.130 -0.383 3.378 -0.0363 -0.0599 0.0050
S2 -0.631 -2.772 1.502 -0.0005 -0.0019 0.0000
O3 2.114 -2.698 2.156 0.0000 0.0005 0.0000
C4 -1.048 -1.235 -1.637 0.0003 0.0004 -0.0002
O5 -3.614 -1.167 -2.140 0.0001 -0.0008 0.0000
C6 0.068 1.408 -1.609 0.0000 -0.0002 0.0002
O7 -1.382 3.184 -1.630 -0.0001 0.0001 0.0001
C8 2.902 1.735 -1.459 -0.0003 0.0001 0.0003
O9 4.261 -0.477 -1.953 0.0001 0.0000 -0.0002
H10 -4.070 -0.158 2.742 -0.0002 -0.0011 0.0002
H11 -1.169 1.242 3.260 0.0376 0.0631 -0.0050
H12 -2.097 -1.089 5.306 -0.0007 -0.0010 -0.0003
H13 -0.028 -2.463 -2.937 -0.0001 0.0000 0.0001
H14 -4.070 0.608 -2.066 -0.0002 0.0007 0.0000
H15 3.420 3.161 -2.849 0.0001 0.0001 -0.0002
H16 3.313 2.513 0.415 0.0000 0.0000 -0.0001
H17 4.079 -1.542 -0.472 0.0000 -0.0001 0.0002

**C=C/C=C\C=N\F**

Energy above the relaxed shape: 0.0108 hartree

atom x y z Fx Fy Fz
C1 -3.257 -2.432 2.762 -0.0001 -0.0006 0.0009
C2 -1.329 -1.260 1.617 -0.0001 0.0004 -0.0006
C3 -1.599 -0.036 -0.821 -0.0028 0.0006 -0.0029
C4 0.218 1.193 -2.115 0.0188 -0.0067 0.0232
C5 2.848 1.435 -1.106 -0.0335 0.0551 -0.1232
N6 4.330 2.699 -2.677 -0.0192 -0.0277 0.0420
F7 6.705 2.767 -1.482 0.0081 0.0041 -0.0032
H8 -3.024 -3.332 4.579 -0.0002 0.0001 -0.0003
H9 -5.107 -2.510 1.896 0.0001 0.0001 0.0000
H10 0.495 -1.221 2.539 0.0000 -0.0001 0.0003
H11 -3.463 -0.140 -1.666 0.0000 -0.0001 0.0004
H12 -0.213 2.032 -3.926 0.0046 0.0010 0.0007
H13 3.447 0.743 0.541 0.0243 -0.0260 0.0628